Tautomeric equilibria (calculated, gas phase, 298.15 K, machine-learned potential, ±0.4 kcal/mol)

tautomer A: tautomer B, ΔH (A to B) (kcal/mol), ΔG (A to B) (kcal/mol)
CC(C)CC(=O)ON=Cc1ccncc1: CC(C)C=C(O)ON=Cc1ccncc1, 22.3, 22.3
CC=NOC(=O)CCl: CC=NOC(O)=CCl, 18.9, 18.9
CC=NOC(=O)CO: CC=NOC(O)=CO, 22.6, 22.3
CC=NOC(=O)CO: CC=NOC(O)C=O, 12.9, 12.9
CC=NOC(=O)C[Si](C)(C)C: CC=NOC(O)=C[Si](C)(C)C, 19.9, 20.0